# Calculated geometry (isolated molecules, Å, at the energy minimum)

45
C13H23N6O2P
H -1.620 1.305 1.437
H -0.698 -1.869 -1.947
H 1.206 -1.875 -3.400
N 1.735 -0.966 4.332
N 1.983 1.051 3.532
N 0.480 -0.215 0.571
H 2.636 1.111 -3.446
C -2.155 -0.950 3.968
C 1.071 2.222 1.006
C 0.216 -1.480 -1.490
H 2.326 -0.530 -5.153
H 0.734 -1.698 2.676
H 1.455 1.283 -1.340
C 0.931 0.748 1.279
C 0.487 0.949 -1.719
N 2.188 0.220 4.587
H 1.300 2.011 -4.133
H -0.154 1.828 -1.811
H 0.579 -2.217 -0.778
O -1.051 -2.414 2.069
N 1.242 -0.924 3.090
P -1.939 0.024 -0.665
C 1.197 -1.131 -2.605
H -0.242 0.129 -3.571
H 0.402 2.559 0.224
H -1.976 2.333 0.026
H -3.523 -1.412 0.382
C -0.076 -0.134 -0.757
H -2.876 -0.366 4.527
C 1.679 1.001 -3.963
C -2.435 -1.465 0.339
C 1.390 0.319 2.612
H 1.078 0.295 -5.784
H 2.214 -1.046 -2.209
H 0.872 2.771 1.924
H -3.260 1.402 0.790
H -2.157 -2.347 -0.235
C -1.911 -1.633 1.733
H 2.098 2.450 0.720
H -1.154 -0.555 4.116
N 1.940 0.398 -5.265
C -2.204 1.391 0.522
H -2.180 -1.992 4.273
C 0.718 0.246 -3.055
O -2.547 -0.825 2.592

Structure: COC(=O)C[P@@](C)[C@@]1(/N=C(\C)c2nnn[nH]2)CC[C@H](CN)C1

31
C7H16N4O3S
H 2.378 -0.657 -0.054
N 0.654 -0.171 -2.532
C 1.555 0.043 -0.206
C -0.108 -0.813 1.607
H 0.895 -1.153 -2.533
H 0.309 -1.678 -0.276
C 0.225 -0.664 0.124
N -2.154 -0.762 -0.272
H 0.662 -1.362 2.143
H -3.832 -1.636 2.323
O 0.907 2.361 0.820
H -1.324 -0.805 -2.546
O 2.328 0.821 2.172
N 3.303 2.010 0.231
N -3.623 -1.557 1.338
C 1.556 0.563 -1.668
O -1.315 -1.544 1.749
H 2.566 0.525 -2.066
C -0.949 0.000 -0.589
S 1.943 1.377 0.912
H -2.968 -0.342 -0.705
H 4.079 1.957 0.874
H -3.526 -2.489 0.955
H 1.234 1.606 -1.681
H -1.099 0.944 -2.534
H -1.018 1.033 -0.222
C -0.735 0.003 -2.115
H 3.143 2.947 -0.109
C -2.400 -0.858 1.150
H -2.472 0.129 1.634
H -0.216 0.169 2.079

Structure: N[C@@H]1N[C@@H]2CNC[C@@H](S(N)(=O)=O)[C@H]2CO1

31
C7H16N4O3S
H 0.468 2.107 1.242
H -0.327 -1.913 -1.872
O 1.095 -0.996 1.582
H 1.508 -0.589 -1.700
H -2.213 -0.296 -2.378
C -0.501 -1.014 -1.272
N -1.211 1.382 -1.646
C 0.132 1.854 -1.368
H -1.260 0.081 1.198
H 0.671 1.899 -2.318
H -0.127 0.250 3.347
S -1.644 -1.719 -0.069
H 2.656 -1.086 0.244
N 0.433 1.132 0.963
O -2.851 -2.014 -0.781
H 0.080 2.873 -0.980
C 1.583 -1.311 0.287
H -0.656 0.053 -3.117
C 0.882 -0.504 -0.805
H 1.412 0.209 3.889
H 1.436 -2.379 0.161
H 1.984 1.284 -0.462
C 0.927 0.978 -0.408
C 1.244 0.367 1.897
N -2.039 -0.554 1.009
O -0.943 -2.765 0.597
H 2.311 0.634 1.815
H -2.874 -0.074 0.705
C -1.197 0.026 -2.167
N 0.797 0.646 3.217
H -1.777 1.437 -0.811

Structure: N[C@@H]1N[C@@H]2CNC[C@H](S(N)(=O)=O)[C@@H]2CO1

31
C7H16N4O3S
H -0.750 0.737 -1.535
H 1.288 0.681 -2.879
H -1.805 0.344 0.705
N 1.195 0.071 -2.075
H 1.728 1.911 -0.237
H -0.251 -1.187 -2.988
N -1.886 0.107 3.554
O 0.367 -0.872 3.139
H -0.038 3.453 0.567
H -0.198 -2.472 0.310
C -0.302 1.670 1.502
H 0.680 1.563 1.985
C 0.166 -0.334 0.075
S -0.928 -0.771 2.542
H 1.392 -2.571 -3.893
O 0.709 -2.119 -1.452
H 2.589 -1.774 -3.107
C 0.262 0.629 -1.111
N 1.678 -1.670 -3.536
H 0.755 2.684 -1.503
C -0.219 -1.709 -0.460
C 0.759 -1.226 -2.546
H -2.737 -0.396 3.759
N -0.257 2.502 0.308
H 1.160 -0.410 0.525
C -0.791 0.276 1.105
C 0.715 2.001 -0.653
H -1.233 -1.675 -0.880
H -0.993 2.116 2.213
H -1.385 0.377 4.389
O -1.672 -1.936 2.175

Structure: N[C@@H]1N[C@@H]2CNC[C@H](S(N)(=O)=O)[C@H]2CO1

31
C13H13NO4
H 2.323 -2.431 2.985
O 1.316 -4.576 2.701
C 0.514 1.700 1.786
O -2.179 0.140 -1.856
C 1.521 2.064 0.704
C -1.558 0.620 -2.777
C -0.146 1.855 -1.130
C -0.678 -0.514 1.481
C 0.437 0.198 1.918
H 0.301 1.620 -3.219
C -0.724 -1.898 1.587
H 1.934 2.099 -1.420
C 0.367 -2.554 2.132
H -1.519 0.006 1.040
O -0.689 -4.588 1.881
C -0.557 1.746 -2.558
H -1.579 -2.463 1.252
N 0.328 -4.017 2.247
C 1.523 -0.496 2.458
H -0.951 1.770 -0.414
H -0.471 2.109 1.570
H -1.836 1.012 -4.867
H -2.597 -0.493 -4.275
C 1.496 -1.878 2.570
H -1.065 2.662 -2.881
H 0.880 2.141 2.711
C -1.733 0.159 -4.197
H 2.395 0.053 2.784
C 1.115 2.009 -0.716
H -0.838 -0.386 -4.503
O 2.669 2.331 1.002

Structure: CC(=O)C/C=C/C(=O)Cc1ccc([N+](=O)[O-])cc1